## Binding of pairs of molecules (computed, gas phase, best geometry found, against the relaxed molecules far apart, machine-learned potential, ±0.4 kJ/mol)

pair	energy gained on contact (kJ/mol)	closest contact
O=C[C@@H](O)Cl with c1ccoc1 (furan)	23	H···O 1.90 Å
C1CO1 (ethylene oxide) with C=CC=O (acrolein)	14	O···H 2.43 Å
[NH4+] (ammonium) with Clc1ccccc1 (chlorobenzene)	67	H···C 2.25 Å
C#CCl with CC=O (acetaldehyde)	15	H···O 2.18 Å
N#CCO with CC(=O)O (acetic acid)	43	H···O 1.84 Å
C=CC[C@@H](N)O with COC=O (methyl formate)	10	H···O 2.30 Å
CC(O)(O)CF with CS (methanethiol)	24	H···S 2.44 Å
C=C(C)[C@@H](O)Cl with F (hydrogen fluoride)	32	H···F 2.00 Å